**Conformers, calculated (gas phase, atoms numbered as in the SMILES, hydrogens last, ±0.4 kJ/mol)**

O=C(N[C@H]1CCO[C@H]2CC[C@@H]2C1)c1ccccn1

conformer: shape | ΔE (kJ/mol)
1: O1-C2-N3-C4 1°; C2-N3-C4-C5 77°; O1-C2-C13-C14 1° | 0.0
2: O1-C2-N3-C4 0°; C2-N3-C4-C5 77°; O1-C2-C13-C14 1° | 4.0
3: O1-C2-N3-C4 -2°; C2-N3-C4-C5 150°; O1-C2-C13-C14 -2° | 6.2
4: O1-C2-N3-C4 1°; C2-N3-C4-C5 -62°; O1-C2-C13-C14 -1° | 7.5

O=C(N[C@H]1CCO[C@@H]2CC[C@H]2C1)c1ccccn1

1: O1-C2-N3-C4 1°; C2-N3-C4-C5 79°; O1-C2-C13-C14 1° | 0.0
2: O1-C2-N3-C4 -4°; C2-N3-C4-C5 151°; O1-C2-C13-C14 -2° | 2.5
3: O1-C2-N3-C4 2°; C2-N3-C4-C5 -63°; O1-C2-C13-C14 1° | 6.7
4: O1-C2-N3-C4 -2°; C2-N3-C4-C5 151°; O1-C2-C13-C14 -2° | 10.2
5: O1-C2-N3-C4 3°; C2-N3-C4-C5 -67°; O1-C2-C13-C14 1° | 13.6

CN(C)C(=O)CC(=O)Oc1ccccc1

1: C1-N2-C4-O5 7°; N2-C4-C6-C7 80°; C4-C6-C7-O8 -16°; C6-C7-O9-C10 180°; C7-O9-C10-C11 -124° | 0.0
2: C1-N2-C4-O5 -5°; N2-C4-C6-C7 -180°; C4-C6-C7-O8 97°; C6-C7-O9-C10 168°; C7-O9-C10-C11 -68° | 0.5
3: C1-N2-C4-O5 -8°; N2-C4-C6-C7 -77°; C4-C6-C7-O8 9°; C6-C7-O9-C10 180°; C7-O9-C10-C11 -120° | 0.9
4: C1-N2-C4-O5 -7°; N2-C4-C6-C7 -63°; C4-C6-C7-O8 140°; C6-C7-O9-C10 179°; C7-O9-C10-C11 55° | 1.6
5: C1-N2-C4-O5 -7°; N2-C4-C6-C7 -66°; C4-C6-C7-O8 147°; C6-C7-O9-C10 -178°; C7-O9-C10-C11 70° | 2.2

CCOc1cc(C(=O)c2ccccc2)cc2c1CC2

1: C1-C2-O3-C4 179°; C2-O3-C4-C5 0°; C5-C6-C7-O8 26°; C6-C7-C9-C10 34° | 0.0
2: C1-C2-O3-C4 -179°; C2-O3-C4-C5 179°; C5-C6-C7-O8 -149°; C6-C7-C9-C10 -152° | 2.0
3: C1-C2-O3-C4 179°; C2-O3-C4-C5 1°; C5-C6-C7-O8 -149°; C6-C7-C9-C10 -151° | 2.0
4: C1-C2-O3-C4 -179°; C2-O3-C4-C5 -179°; C5-C6-C7-O8 29°; C6-C7-C9-C10 -152° | 2.8